**Reaction enthalpies from bond strengths (calculated, isolated molecules, 298.15 K, bond dissociation enthalpies in kJ/mol, from a machine-learned potential, ±2 kJ/mol)**

OCc1cc(F)ccn1 + ClCl -> Cl + OC(Cl)c1cc(F)ccn1
Broken: H-C in OCc1cc(F)ccn1 333.2, Cl-Cl in ClCl 242.0
Formed: H-Cl in Cl 431.1, C-Cl in OC(Cl)c1cc(F)ccn1 282.3
ΔH = 575.2 - 713.4 = -138.2 kJ/mol